Geometry and vibrations (calculated, gas phase, Å, at the energy minimum)

**CS(=O)(=O)[C@@]12CCN[C@@H]1NCC2, C7H14N2O2S**

Vibrational wavenumbers, cm⁻¹: 59, 73, 148, 164, 185, 214, 243, 289, 291, 326, 363, 443, 478, 503, 548, 571, 607, 659, 751, 770, 802, 852, 876, 896, 933, 947, 958, 969, 974, 987, 1018, 1043, 1078, 1117, 1131, 1157, 1168, 1182, 1222, 1248, 1251, 1264, 1286, 1322, 1340, 1356, 1360, 1367, 1385, 1402, 1446, 1451, 1460, 1471, 1495, 1506, 1519, 1540, 3003, 3050, 3066, 3069, 3082, 3087, 3100, 3117, 3128, 3133, 3172, 3189, 3541, 3546
Zero-point energy: 6.059 eV
Entropy at 298.15 K (vibrations below 60 cm^-1 counted as 60): 435.2 J/(mol K)
Rotational constants (GHz): 1.340, 0.780, 0.679

26
CS(=O)(=O)[C@@]12CCN[C@@H]1NCC2
C 0.785 -0.118 -0.852
H 1.476 0.702 -1.042
O -0.794 1.774 2.261
H 1.548 -0.448 1.893
H -1.162 -1.978 -1.300
H 0.094 -0.522 -2.724
C -1.458 -0.361 0.119
H -1.847 -1.093 0.823
H 0.009 -1.257 2.241
C 0.678 -0.930 1.447
C 1.129 -2.045 0.505
N -0.257 -0.126 -1.863
H -2.275 -0.731 -1.881
N 1.551 -1.368 -0.729
H 0.070 2.608 -1.040
H -1.561 2.571 -0.308
H 0.302 -2.722 0.286
C -1.365 -0.902 -1.309
S 0.101 1.688 1.141
H -0.358 3.758 0.264
O 1.494 1.992 1.321
C -0.506 2.755 -0.132
H -2.119 0.502 0.155
H 1.944 -2.641 0.909
H 2.533 -1.139 -0.660
C -0.011 0.034 0.476

**CS(=O)(=O)[C@]12CCNC[C@H]1CCNC2, C9H18N2O2S**

Vibrational wavenumbers, cm⁻¹: 48, 112, 153, 172, 198, 210, 238, 262, 281, 293, 330, 346, 359, 399, 405, 434, 465, 485, 506, 546, 556, 620, 670, 749, 789, 809, 853, 874, 895, 911, 937, 945, 963, 976, 980, 1037, 1047, 1059, 1081, 1110, 1132, 1153, 1157, 1181, 1185, 1194, 1221, 1236, 1255, 1282, 1317, 1327, 1344, 1349, 1352, 1358, 1366, 1368, 1395, 1400, 1430, 1438, 1461, 1465, 1484, 1485, 1488, 1499, 1506, 1509, 1517, 1523, 2943, 2972, 3014, 3022, 3042, 3045, 3048, 3066, 3074, 3075, 3079, 3088, 3096, 3110, 3167, 3186, 3538, 3541
Zero-point energy: 7.661 eV
Entropy at 298.15 K (vibrations below 60 cm^-1 counted as 60): 460.8 J/(mol K)
Rotational constants (GHz): 0.847, 0.647, 0.497

32
CS(=O)(=O)[C@]12CCNC[C@H]1CCNC2
H 1.342 -0.634 -2.064
H 1.226 2.715 -1.963
H 0.971 -3.046 -1.965
O -2.712 -0.028 0.919
C -0.058 -1.539 0.817
C 0.318 -0.997 -1.982
N 1.067 1.837 -1.490
H -1.561 -0.274 -1.244
C 0.326 -2.388 -1.384
C 1.344 1.997 -0.065
H 2.375 2.332 0.049
H -0.221 0.726 3.272
H 1.339 0.769 1.705
H -0.105 -1.024 -2.988
C -0.131 -0.072 0.348
C -0.506 -0.002 -1.156
S -1.509 0.676 1.272
H -1.041 2.092 -1.267
H -1.075 -1.957 0.810
C -1.190 0.330 2.982
C 1.194 0.649 0.629
O -1.472 2.106 1.134
N 0.852 -2.293 -0.028
H 0.979 -3.215 0.366
C -0.312 1.409 -1.714
H -1.268 -0.735 3.174
H -0.490 1.379 -2.790
H 1.976 -0.025 0.276
H -1.980 0.865 3.504
H -0.691 -2.809 -1.399
H 0.688 2.734 0.407
H 0.324 -1.574 1.838

**CS(=O)(=O)[C@]12CCNC[C@@H]1CCNC2, C9H18N2O2S**

Vibrational wavenumbers, cm⁻¹: 29, 120, 145, 186, 211, 233, 253, 272, 285, 311, 332, 339, 385, 388, 402, 430, 467, 477, 530, 538, 553, 582, 609, 766, 792, 802, 815, 870, 895, 910, 951, 967, 976, 981, 1006, 1031, 1045, 1068, 1089, 1138, 1148, 1154, 1156, 1177, 1184, 1197, 1209, 1221, 1223, 1285, 1313, 1320, 1336, 1344, 1346, 1356, 1361, 1370, 1396, 1398, 1424, 1439, 1444, 1452, 1478, 1487, 1489, 1499, 1505, 1511, 1516, 1523, 2941, 2947, 2975, 3016, 3033, 3044, 3048, 3069, 3077, 3077, 3084, 3085, 3096, 3120, 3179, 3218, 3534, 3542
Zero-point energy: 7.658 eV
Entropy at 298.15 K (vibrations below 60 cm^-1 counted as 60): 457.6 J/(mol K)
Rotational constants (GHz): 0.797, 0.713, 0.524

32
CS(=O)(=O)[C@]12CCNC[C@@H]1CCNC2
O -1.358 -2.602 -0.187
C -0.011 -0.441 0.434
H 0.784 1.361 1.090
H -0.911 -2.226 -2.859
H -2.745 -0.164 1.203
H 0.163 -0.799 -2.764
H 2.956 0.852 -1.780
H 1.167 2.477 -1.062
N 2.147 -0.741 -0.723
H -0.942 -1.684 1.954
C 0.174 1.074 0.222
C -0.723 -0.631 1.786
C 1.379 -1.085 0.467
C 2.353 0.695 -0.887
H -1.802 1.642 -0.444
H 2.894 1.134 -0.034
C 1.008 1.399 -1.007
C -1.990 0.205 1.904
H -2.504 2.171 1.822
N -1.667 1.617 1.698
H 1.856 -0.729 1.392
C -0.160 -1.705 -2.266
C -1.110 1.876 0.369
H 0.683 -2.345 -2.043
S -1.059 -1.329 -0.788
H -0.018 -0.297 2.550
H -2.387 0.095 2.913
H -0.856 2.936 0.313
H 1.291 -2.170 0.535
H 3.037 -1.218 -0.699
O -2.145 -0.472 -1.186
H 0.496 1.102 -1.923

**CS(=O)(=O)[C@]12CCO[C@]13CCC[C@H]3CC2, C11H18O3S**

Vibrational wavenumbers, cm⁻¹: 70, 93, 104, 131, 187, 197, 207, 221, 237, 251, 304, 314, 319, 360, 410, 437, 478, 545, 546, 560, 577, 623, 654, 712, 761, 782, 807, 863, 885, 904, 911, 934, 961, 966, 974, 982, 990, 1000, 1003, 1026, 1060, 1079, 1116, 1144, 1157, 1173, 1179, 1188, 1212, 1227, 1233, 1248, 1257, 1263, 1278, 1303, 1322, 1327, 1329, 1342, 1349, 1355, 1363, 1365, 1394, 1418, 1461, 1464, 1484, 1484, 1494, 1499, 1507, 1515, 1539, 3006, 3020, 3051, 3061, 3062, 3065, 3066, 3074, 3084, 3100, 3102, 3107, 3118, 3124, 3126, 3143, 3167, 3176
Zero-point energy: 7.753 eV
Entropy at 298.15 K (vibrations below 60 cm^-1 counted as 60): 476.7 J/(mol K)
Rotational constants (GHz): 0.903, 0.515, 0.475

33
CS(=O)(=O)[C@]12CCO[C@]13CCC[C@H]3CC2
H 0.837 2.588 0.761
H 2.877 -3.160 0.996
H 0.685 0.104 2.528
C -1.980 -0.623 0.402
C 0.745 -0.165 0.390
C 1.497 0.343 -0.881
O 0.634 -2.594 -0.590
S 0.964 -1.919 0.635
C -2.236 0.829 -1.622
C 0.463 1.110 -1.737
H -0.710 -0.661 -1.812
H 0.731 1.094 -2.792
C -0.736 0.193 0.102
H 3.245 -1.705 0.033
H 2.135 0.815 1.777
C 2.706 -2.091 0.893
H -3.686 -0.698 -0.968
H -3.654 0.736 0.041
C -0.808 0.353 -1.409
O -0.911 1.474 0.745
C 0.275 1.897 1.398
C -3.030 0.051 -0.528
H 2.361 0.948 -0.605
H -2.605 0.623 -2.625
H -2.255 -0.590 1.453
H -0.007 2.417 2.311
H -2.305 1.902 -1.447
H 1.853 -0.512 -1.456
H -1.823 -1.662 0.117
H 2.985 -1.574 1.807
H 0.379 2.150 -1.421
O 0.307 -2.300 1.853
C 1.070 0.627 1.653

**CS(=O)(=O)[C@]12CCO[C@]13CCC[C@@H]3CC2, C11H18O3S**

Vibrational wavenumbers, cm⁻¹: 69, 84, 138, 172, 188, 200, 205, 241, 248, 274, 313, 315, 343, 373, 430, 468, 474, 520, 534, 548, 562, 605, 641, 705, 751, 806, 856, 863, 872, 909, 935, 943, 950, 966, 972, 975, 989, 995, 1016, 1034, 1058, 1091, 1109, 1132, 1141, 1163, 1169, 1176, 1205, 1214, 1244, 1252, 1262, 1264, 1279, 1309, 1317, 1338, 1342, 1351, 1352, 1356, 1359, 1368, 1376, 1387, 1462, 1464, 1484, 1487, 1489, 1496, 1504, 1512, 1526, 2993, 3036, 3042, 3043, 3056, 3060, 3061, 3065, 3069, 3102, 3104, 3111, 3116, 3119, 3127, 3145, 3167, 3182
Zero-point energy: 7.756 eV
Entropy at 298.15 K (vibrations below 60 cm^-1 counted as 60): 470.6 J/(mol K)
Rotational constants (GHz): 0.882, 0.522, 0.483

33
CS(=O)(=O)[C@]12CCO[C@]13CCC[C@@H]3CC2
C -1.089 -1.138 2.600
O -2.202 1.614 -0.895
C 0.068 0.283 -0.800
H 0.747 -2.324 -1.411
H -1.435 -2.147 2.375
O -0.272 2.664 0.264
H 2.857 0.053 1.138
H 2.115 -0.250 -1.181
H 0.765 -0.232 3.243
H 1.924 1.479 -0.907
H 1.350 -1.859 0.823
C 0.899 -0.939 1.204
H -0.643 2.008 -3.163
H -0.856 -2.649 -2.103
C -1.408 -0.214 1.425
H -1.295 -0.282 -2.390
H -1.222 0.821 1.714
H 1.485 1.116 1.468
O -0.897 -1.831 -0.243
H -1.559 -0.818 3.529
C 1.811 0.243 0.900
H 0.421 -0.368 -2.864
C 1.581 0.496 -0.586
C 0.443 -1.101 2.665
C -0.292 2.608 -2.329
H -2.422 -0.290 1.043
H 0.786 2.734 -2.350
S -0.791 1.854 -0.804
C -0.386 -0.654 0.382
H 0.866 -1.983 3.140
C -0.288 -0.526 -2.052
C -0.279 -1.947 -1.508
H -0.783 3.578 -2.331

**CS(=O)(=O)[C@]12CCO[C@@]13CCC[C@@H]3CC2, C11H18O3S**

Vibrational wavenumbers, cm⁻¹: 86, 122, 146, 158, 175, 232, 250, 278, 296, 316, 334, 356, 367, 391, 451, 452, 497, 519, 542, 561, 595, 597, 651, 693, 751, 771, 780, 836, 864, 878, 891, 905, 921, 934, 939, 971, 978, 980, 1007, 1030, 1036, 1050, 1099, 1116, 1150, 1161, 1168, 1186, 1200, 1213, 1214, 1222, 1240, 1252, 1271, 1278, 1294, 1303, 1312, 1323, 1332, 1342, 1347, 1358, 1380, 1452, 1468, 1482, 1487, 1491, 1506, 1516, 1523, 1539, 1540, 2983, 3043, 3063, 3065, 3068, 3072, 3074, 3078, 3084, 3114, 3128, 3141, 3152, 3157, 3163, 3174, 3180, 3217
Zero-point energy: 7.768 eV
Entropy at 298.15 K (vibrations below 60 cm^-1 counted as 60): 458.5 J/(mol K)
Rotational constants (GHz): 0.954, 0.552, 0.482

33
CS(=O)(=O)[C@]12CCO[C@@]13CCC[C@@H]3CC2
C -1.507 -1.449 -1.691
C 2.087 0.140 -1.032
H -2.076 1.053 -1.028
H -0.564 1.487 1.504
H -2.075 -0.999 -0.885
O -0.928 0.656 -3.093
C -0.970 0.666 0.903
O 0.717 -1.167 -2.969
H 2.473 0.115 -2.046
C -0.081 1.962 -0.862
C -1.469 1.530 -0.266
H 1.310 1.166 2.088
S -0.254 -0.340 -2.303
H -1.032 -2.365 -1.364
C 1.913 -1.307 -0.441
H -2.143 -1.605 -2.560
H -2.025 2.392 0.099
C 0.653 0.622 -0.880
C -1.456 -0.259 2.004
H -0.106 0.107 3.711
H -0.167 2.436 -1.833
H 1.967 -2.065 -1.212
H 2.653 -1.508 0.331
H 1.959 -0.467 1.927
C 1.060 0.135 1.839
H -2.222 0.175 2.644
C -0.085 -0.427 2.762
H 2.739 0.745 -0.403
H 0.417 2.646 -0.168
O 0.573 -1.386 0.138
H 0.105 -1.475 2.976
C 0.346 0.003 0.476
H -1.814 -1.217 1.630